Geometry and vibrations of O=C[C@@H]1CC[C@@H]1C(F)(F)F, C6H7F3O (computed, isolated molecules, Å, at the energy minimum)

Vibrational wavenumbers, cm⁻¹: 56, 85, 94, 164, 235, 272, 306, 364, 427, 518, 579, 634, 665, 711, 777, 797, 907, 928, 962, 984, 1022, 1067, 1096, 1122, 1170, 1200, 1218, 1254, 1258, 1274, 1287, 1313, 1360, 1421, 1427, 1483, 1506, 1776, 2954, 3072, 3088, 3090, 3105, 3150, 3162
Zero-point energy: 331 kJ/mol
Entropy at 298.15 K (vibrations below 60 cm^-1 counted as 60): 398.3 J/(mol K)
Rotational constants (GHz): 2.120, 1.083, 0.909

17
O=C[C@@H]1CC[C@@H]1C(F)(F)F
H 0.481 0.978 -1.479
F 2.865 0.044 0.462
H -0.659 -2.411 -0.109
H 0.593 2.332 -0.332
C 0.204 1.331 -0.488
H -1.384 -0.548 1.381
H -1.695 1.764 0.531
F 1.747 -1.615 1.274
H 0.667 0.728 1.565
C -1.047 -1.454 -0.495
C -0.911 -0.275 0.437
H -1.955 1.010 -1.064
C -1.294 1.072 -0.206
O -1.561 -1.393 -1.584
C 1.714 -0.629 0.365
F 1.697 -1.211 -0.842
C 0.539 0.276 0.584